## Bond dissociation enthalpies, calculated (gas phase, 298.15 K, some bonds left out, machine-learned potential, ±0.5 kcal/mol)

### FC(F)(F)OC1(F)CCCSC1

{"bond": "C-H", "radicals_formed": "FC(F)(F)OC1(F)[CH]SCCC1 + hydrogen atom, [H]", "bond_dissociation_enthalpy_kcal_per_mol": 93.9}
{"bond": "C-H", "radicals_formed": "FC(F)(F)OC1(F)CC[CH]SC1 + hydrogen atom, [H]", "bond_dissociation_enthalpy_kcal_per_mol": 93.9}
{"bond": "C-O", "radicals_formed": "F[C](F)F + [O]C1(F)CCCSC1", "bond_dissociation_enthalpy_kcal_per_mol": 97.5}
{"bond": "C-H", "radicals_formed": "FC(F)(F)OC1(F)C[CH]CSC1 + hydrogen atom, [H]", "bond_dissociation_enthalpy_kcal_per_mol": 98.8}
{"bond": "C-H", "radicals_formed": "FC(F)(F)OC1(F)[CH]CCSC1 + hydrogen atom, [H]", "bond_dissociation_enthalpy_kcal_per_mol": 99.9}
{"bond": "C-O", "radicals_formed": "[O]C(F)(F)F + F[C]1CCCSC1", "bond_dissociation_enthalpy_kcal_per_mol": 100.9}
{"bond": "C-F", "radicals_formed": "FC(F)(F)O[C]1CCCSC1 + fluorine atom, [F]", "bond_dissociation_enthalpy_kcal_per_mol": 116.2}
{"bond": "C-F", "radicals_formed": "fluorine atom, [F] + F[C](F)OC1(F)CCCSC1", "bond_dissociation_enthalpy_kcal_per_mol": 126.8}

### FC(F)(F)OC1(F)CCNCO1

{"bond": "C-H", "radicals_formed": "FC(F)(F)OC1(F)CCN[CH]O1 + hydrogen atom, [H]", "bond_dissociation_enthalpy_kcal_per_mol": 98.1}
{"bond": "N-H", "radicals_formed": "FC(F)(F)OC1(F)CC[N]CO1 + hydrogen atom, [H]", "bond_dissociation_enthalpy_kcal_per_mol": 99.8}
{"bond": "C-H", "radicals_formed": "FC(F)(F)OC1(F)[CH]CNCO1 + hydrogen atom, [H]", "bond_dissociation_enthalpy_kcal_per_mol": 103.0}
{"bond": "C-O", "radicals_formed": "F[C](F)F + [O]C1(F)CCNCO1", "bond_dissociation_enthalpy_kcal_per_mol": 103.7}
{"bond": "C-O", "radicals_formed": "[O]C(F)(F)F + F[C]1CCNCO1", "bond_dissociation_enthalpy_kcal_per_mol": 104.0}
{"bond": "C-F", "radicals_formed": "FC(F)(F)O[C]1CCNCO1 + fluorine atom, [F]", "bond_dissociation_enthalpy_kcal_per_mol": 120.0}
{"bond": "C-F", "radicals_formed": "fluorine atom, [F] + F[C](F)OC1(F)CCNCO1", "bond_dissociation_enthalpy_kcal_per_mol": 126.7}

### FC(F)(F)OC12CCCC1COCC2S

{"bond": "C-S", "radicals_formed": "FC(F)(F)OC12[CH]COCC1CCC2 + sulfanyl radical, [SH]", "bond_dissociation_enthalpy_kcal_per_mol": 74.1}
{"bond": "S-H", "radicals_formed": "FC(F)(F)OC12CCCC1COCC2[S] + hydrogen atom, [H]", "bond_dissociation_enthalpy_kcal_per_mol": 88.5}
{"bond": "C-H", "radicals_formed": "FC(F)(F)OC12CCCC1COC[C]2S + hydrogen atom, [H]", "bond_dissociation_enthalpy_kcal_per_mol": 94.5}
{"bond": "C-O", "radicals_formed": "[O]C(F)(F)F + SC1COCC2CCC[C]12", "bond_dissociation_enthalpy_kcal_per_mol": 94.7}
{"bond": "C-H", "radicals_formed": "FC(F)(F)OC12CCC[C]1COCC2S + hydrogen atom, [H]", "bond_dissociation_enthalpy_kcal_per_mol": 96.2}
{"bond": "C-H", "radicals_formed": "FC(F)(F)OC12C[CH]CC1COCC2S + hydrogen atom, [H]", "bond_dissociation_enthalpy_kcal_per_mol": 96.5}
{"bond": "C-H", "radicals_formed": "FC(F)(F)OC12CCCC1[CH]OCC2S + hydrogen atom, [H]", "bond_dissociation_enthalpy_kcal_per_mol": 96.9}
{"bond": "C-H", "radicals_formed": "FC(F)(F)OC12CC[CH]C1COCC2S + hydrogen atom, [H]", "bond_dissociation_enthalpy_kcal_per_mol": 97.3}
{"bond": "C-H", "radicals_formed": "FC(F)(F)OC12[CH]CCC1COCC2S + hydrogen atom, [H]", "bond_dissociation_enthalpy_kcal_per_mol": 97.9}
{"bond": "C-H", "radicals_formed": "FC(F)(F)OC12CCCC1CO[CH]C2S + hydrogen atom, [H]", "bond_dissociation_enthalpy_kcal_per_mol": 98.1}
{"bond": "C-O", "radicals_formed": "F[C](F)F + [O]C12CCCC1COCC2S", "bond_dissociation_enthalpy_kcal_per_mol": 100.2}
{"bond": "C-F", "radicals_formed": "fluorine atom, [F] + F[C](F)OC12CCCC1COCC2S", "bond_dissociation_enthalpy_kcal_per_mol": 126.8}